(CaF2)5 clusters (machine-learned potential, ±0.05 eV), calculated

| isomer | shape | neighbours per atom | relative energy (eV) |
| --- | --- | --- | --- |
| A | round | 3.3 | 0.0 |
| B | round | 3.3 | 0.3 |
| C | compact | 3.1 | 0.4 |
| D | compact | 3.1 | 0.4 |
| E | compact | 3.2 | 0.5 |
| F | compact | 2.9 | 0.5 |
| G | compact | 3.1 | 0.6 |

Isomer A (Å):
15
Ca5F10
F      -2.536     -1.778     -0.944
F      -0.991      2.309      2.103
F      -1.103      0.192      0.344
Ca     -1.573     -0.056     -1.870
F       1.062     -1.249      1.179
F       0.290      1.233     -1.760
F       1.245      1.496      0.831
Ca     -0.647      2.388     -0.047
F       3.685     -0.361     -1.387
Ca      1.805     -0.136     -0.695
Ca     -0.945     -2.074      0.515
F      -1.241     -1.420      2.572
F       0.106     -1.514     -1.414
Ca     -0.023      0.371      2.340
F      -2.286      1.952     -1.415

Neighbours:
Ca: 5 with 5 F
F: 4 with 2 Ca, 4 with 3 Ca, 1 with 4 Ca, 1 with 1 Ca

Isomer B (Å):
atom,x,y,z
F,0.519,0.633,2.187
Ca,1.268,1.147,-2.323
F,-1.296,3.238,-0.656
F,2.438,1.985,1.090
F,0.824,-1.827,1.070
F,-2.392,-0.749,-0.435
F,1.371,2.931,-1.261
F,2.693,-0.133,-1.327
Ca,2.166,-0.119,0.803
Ca,-0.997,-0.647,1.232
F,-0.792,1.036,-2.956
Ca,-2.018,1.284,-1.154
Ca,0.333,2.588,0.708
F,0.187,0.563,-0.431
F,-1.785,1.405,1.110

Neighbours:
Ca: 3 with 5 F, 1 with 4 F, 1 with 6 F
F: 7 with 2 Ca, 2 with 3 Ca, 1 with 5 Ca

Isomer C (Å):
atom,x,y,z
F,-1.552,2.406,0.965
Ca,0.682,-0.424,-2.249
F,-0.040,0.166,-0.176
F,-0.457,-2.188,-1.889
F,2.530,-0.348,-1.243
F,-1.291,-1.720,2.361
F,0.107,1.655,-2.490
F,1.970,2.119,0.304
Ca,0.031,2.422,-0.461
Ca,1.994,-0.031,0.900
F,-2.492,-0.706,0.246
Ca,-0.899,-2.206,0.277
Ca,-1.521,0.390,1.874
F,1.218,-2.064,0.742
F,0.570,0.646,2.411

Neighbours:
Ca: 3 with 5 F, 2 with 4 F
F: 9 with 2 Ca, 1 with 5 Ca


(Cu2S)2 clusters (±0.05 eV)

isomer: A, B, C, D, E
shape: compact, compact, long, long, round
neighbours per atom: 2.0, 2.3, 1.7, 2.3, 2.7
relative energy (eV): 0.0, 0.1, 0.3, 0.3, 0.6

Isomer A (Å):
6
Cu4S2
Cu     -1.399     -0.348      2.310
Cu     -2.377      2.115      2.648
S      -1.115      3.429      1.589
Cu     -1.260      1.498      0.385
S       0.157     -0.198      0.896
Cu      0.213      1.687      2.180

Neighbours:
Cu: 2 with 1 S, 2 with 2 S
S: 2 with 3 Cu

Isomer B (Å):
S (2.88, -1.01, -0.18); Cu (3.50, 0.80, -1.08); Cu (1.16, 0.02, -1.52); Cu (1.70, 0.92, 0.66); S (-0.41, 0.76, -0.09); Cu (0.56, -1.18, 0.46)

Neighbours:
Cu: 3 with 2 S, 1 with 1 S
S: 1 with 4 Cu, 1 with 3 Cu

Isomer C (Å):
6
Cu4S2
S       0.710     -2.477      0.693
S       0.532      0.561     -2.326
Cu      0.852      1.020     -0.234
Cu     -1.221     -0.136     -1.259
Cu      0.909     -1.258     -1.045
Cu     -0.416     -0.767      1.090

Neighbours:
Cu: 3 with 1 S, 1 with 2 S
S: 1 with 2 Cu, 1 with 3 Cu


(LiF)6 clusters (from a machine-learned potential, ±0.5 kcal/mol)

| isomer | shape | neighbours per atom | relative energy (kcal/mol) |
| --- | --- | --- | --- |
| A | compact | 3.0 | 0 |
| B | compact | 3.3 | 3 |
| C | compact | 3.0 | 4 |
| D | long | 2.8 | 19 |
| E | round | 3.0 | 22 |
| F | compact | 2.7 | 23 |
| G | compact | 2.7 | 24 |

Isomer A (Å):
atom,x,y,z
F,-0.678,1.105,-1.012
Li,0.747,-0.755,1.699
Li,-1.718,-1.976,0.499
Li,-1.616,-0.374,-1.326
Li,-1.446,1.006,0.669
F,-0.195,-2.232,1.385
Li,0.846,0.843,-0.132
Li,0.576,-2.137,-0.295
F,-0.960,-2.022,-1.188
F,1.622,-0.745,0.069
F,0.092,0.894,1.557
F,-2.491,-0.386,0.303

Neighbours:
F: 6 with 3 Li
Li: 6 with 3 F

Isomer B (Å):
atom,x,y,z
Li,-3.163,-0.967,0.040
F,0.043,-2.068,2.218
Li,-1.295,-0.975,-1.423
F,0.017,-0.851,-0.208
F,-2.300,-0.842,1.604
Li,0.880,-0.725,1.357
Li,-1.085,-2.197,0.775
F,-2.215,-2.326,-0.666
F,-0.069,0.634,2.062
Li,-0.989,-0.718,2.818
F,-2.326,0.375,-0.822
Li,-1.197,0.501,0.620

Neighbours:
F: 4 with 3 Li, 2 with 4 Li
Li: 4 with 3 F, 2 with 4 F

Isomer C (Å):
Li (2.40, 0.54, 5.21); F (2.95, -0.15, 3.66); Li (1.88, -1.54, 4.17); F (0.06, 1.32, 2.15); Li (-0.88, -0.13, 2.71); F (1.45, -0.91, 5.78); F (1.00, 1.56, 4.81); Li (-0.37, 1.96, 3.76); F (0.52, -1.15, 3.10); Li (-0.01, 0.02, 5.25); F (-1.43, 0.56, 4.27); Li (1.52, 0.41, 2.69)

Neighbours:
F: 6 with 3 Li
Li: 6 with 3 F


CaC2 clusters by size (errors not measured)

| units | shape | neighbours per atom | binding energy per unit, from single units (kcal/mol) |
| --- | --- | --- | --- |
| 2 | flattened | 3.0 | 53.9 |
| 3 | compact | 3.6 | 68.2 |
| 4 | round | 4.0 | 86.6 |
| 5 | compact | 4.1 | 90.9 |